Calculated isomers of C12H16BN3O6 (gas phase, 298.15 K, ±0.3 kcal/mol)

isomer,enthalpy above the lowest of these (kcal/mol)
O=C(Oc1cncnn1)[C@@]12CC[C@@H](B(O)O)[C@@H](CO)C[C@H]1O2,20.2
O=C(Oc1cncnn1)[C@@]12CC[C@@H](B(O)O)[C@H](CO)C[C@H]1O2,19.8
O=C(Oc1cncnn1)[C@@]12CC[C@@H](B(O)O)[C@@H](CO)C[C@@H]1O2,0.1
O=C(Oc1cncnn1)[C@@]12CC[C@@H](B(O)O)[C@H](CO)C[C@@H]1O2,0.0